Computed conformers (gas phase, atoms numbered as in the SMILES, hydrogens last, machine-learned potential, ±0.4 kJ/mol)

O=C(COS(=O)(=O)O)OC[N+](=O)[O-]:

{"conformer": "1", "shape": "O1-C2-C3-O4 -1°; C2-C3-O4-S5 68°; C3-O4-S5-O6 145°; O4-S5-O8-H16 56°; O1-C2-O9-C10 5°; hydrogen bond O8-H···O1 1.86 Å", "relative_energy_kj_per_mol": 0.00}
{"conformer": "2", "shape": "O1-C2-C3-O4 16°; C2-C3-O4-S5 -76°; C3-O4-S5-O6 -148°; O4-S5-O8-H16 -56°; O1-C2-O9-C10 7°; hydrogen bond O8-H···O1 1.85 Å", "relative_energy_kj_per_mol": 2.97}
{"conformer": "3", "shape": "O1-C2-C3-O4 159°; C2-C3-O4-S5 -70°; C3-O4-S5-O6 1°; O4-S5-O8-H16 -84°; O1-C2-O9-C10 -3°; hydrogen bond O8-H···O12 1.80 Å", "relative_energy_kj_per_mol": 8.54}

O=C(COS(=O)(=O)O)OCc1ccccc1:

{"conformer": "1", "shape": "O1-C2-C3-O4 -8°; C2-C3-O4-S5 72°; C3-O4-S5-O6 148°; O4-S5-O8-H19 52°; O1-C2-O9-C10 1°; hydrogen bond O8-H···O1 1.76 Å", "relative_energy_kj_per_mol": 0.00}
{"conformer": "2", "shape": "O1-C2-C3-O4 9°; C2-C3-O4-S5 -73°; C3-O4-S5-O6 -16°; O4-S5-O8-H19 -52°; O1-C2-O9-C10 4°; hydrogen bond O8-H···O1 1.75 Å", "relative_energy_kj_per_mol": 0.37}
{"conformer": "3", "shape": "O1-C2-C3-O4 -12°; C2-C3-O4-S5 74°; C3-O4-S5-O6 17°; O4-S5-O8-H19 52°; O1-C2-O9-C10 -2°; hydrogen bond O8-H···O1 1.75 Å", "relative_energy_kj_per_mol": 2.29}
{"conformer": "4", "shape": "O1-C2-C3-O4 19°; C2-C3-O4-S5 -96°; C3-O4-S5-O6 178°; O4-S5-O8-H19 24°; O1-C2-O9-C10 5°; hydrogen bond O8-H···O1 1.81 Å", "relative_energy_kj_per_mol": 10.95}
{"conformer": "5", "shape": "O1-C2-C3-O4 -177°; C2-C3-O4-S5 -75°; C3-O4-S5-O6 -3°; O4-S5-O8-H19 -61°; O1-C2-O9-C10 -4°", "relative_energy_kj_per_mol": 12.83}

O=C(CP(=O)(O)O)OCS:

{"conformer": "1", "shape": "O1-C2-C3-P4 42°; C2-C3-P4-O5 72°; C3-P4-O6-H13 -123°; C3-P4-O7-H14 46°; O1-C2-O8-C9 1°; hydrogen bond O7-H···O1 1.95 Å", "relative_energy_kj_per_mol": 0.00}
{"conformer": "2", "shape": "O1-C2-C3-P4 41°; C2-C3-P4-O5 -178°; C3-P4-O6-H13 137°; C3-P4-O7-H14 38°; O1-C2-O8-C9 0°; hydrogen bond O7-H···O1 1.90 Å", "relative_energy_kj_per_mol": 8.33}
{"conformer": "3", "shape": "O1-C2-C3-P4 -45°; C2-C3-P4-O5 -69°; C3-P4-O6-H13 -46°; C3-P4-O7-H14 122°; O1-C2-O8-C9 2°; hydrogen bond O6-H···O1 1.96 Å", "relative_energy_kj_per_mol": 8.51}
{"conformer": "4", "shape": "O1-C2-C3-P4 -132°; C2-C3-P4-O5 56°; C3-P4-O6-H13 -124°; C3-P4-O7-H14 58°; O1-C2-O8-C9 0°", "relative_energy_kj_per_mol": 9.36}
{"conformer": "5", "shape": "O1-C2-C3-P4 126°; C2-C3-P4-O5 -169°; C3-P4-O6-H13 -42°; C3-P4-O7-H14 -132°; O1-C2-O8-C9 1°", "relative_energy_kj_per_mol": 9.81}

O=C(CS)OCBr:

{"conformer": "1", "shape": "O1-C2-C3-S4 35°; C2-C3-S4-H10 -46°; O1-C2-O5-C6 4°; C2-O5-C6-Br7 84°", "relative_energy_kj_per_mol": 0.00}
{"conformer": "2", "shape": "O1-C2-C3-S4 106°; C2-C3-S4-H10 68°; O1-C2-O5-C6 -3°; C2-O5-C6-Br7 -172°", "relative_energy_kj_per_mol": 7.68}
{"conformer": "3", "shape": "O1-C2-C3-S4 -124°; C2-C3-S4-H10 149°; O1-C2-O5-C6 -1°; C2-O5-C6-Br7 -85°", "relative_energy_kj_per_mol": 7.74}
{"conformer": "4", "shape": "O1-C2-C3-S4 -32°; C2-C3-S4-H10 45°; O1-C2-O5-C6 -1°; C2-O5-C6-Br7 -175°", "relative_energy_kj_per_mol": 8.79}
{"conformer": "5", "shape": "O1-C2-C3-S4 1°; C2-C3-S4-H10 -180°; O1-C2-O5-C6 0°; C2-O5-C6-Br7 -180°", "relative_energy_kj_per_mol": 13.51}

O=C(CS)OCS:

{"conformer": "1", "shape": "O1-C2-C3-S4 34°; C2-C3-S4-H10 -44°; O1-C2-O5-C6 2°; C2-O5-C6-S7 76°; O5-C6-S7-H13 -80°", "relative_energy_kj_per_mol": 0.00}
{"conformer": "2", "shape": "O1-C2-C3-S4 106°; C2-C3-S4-H10 68°; O1-C2-O5-C6 -1°; C2-O5-C6-S7 78°; O5-C6-S7-H13 -79°", "relative_energy_kj_per_mol": 0.21}
{"conformer": "3", "shape": "O1-C2-C3-S4 5°; C2-C3-S4-H10 178°; O1-C2-O5-C6 2°; C2-O5-C6-S7 77°; O5-C6-S7-H13 -79°", "relative_energy_kj_per_mol": 5.02}
{"conformer": "4", "shape": "O1-C2-C3-S4 110°; C2-C3-S4-H10 66°; O1-C2-O5-C6 -3°; C2-O5-C6-S7 -177°; O5-C6-S7-H13 76°", "relative_energy_kj_per_mol": 9.30}
{"conformer": "5", "shape": "O1-C2-C3-S4 -34°; C2-C3-S4-H10 45°; O1-C2-O5-C6 -1°; C2-O5-C6-S7 178°; O5-C6-S7-H13 74°", "relative_energy_kj_per_mol": 9.93}

O=C(CS)OC[N+](=O)[O-]:

{"conformer": "1", "shape": "O1-C2-C3-S4 110°; C2-C3-S4-H12 69°; O1-C2-O5-C6 4°; C2-O5-C6-N7 80°; O5-C6-N7-O8 175°", "relative_energy_kj_per_mol": 0.00}
{"conformer": "2", "shape": "O1-C2-C3-S4 28°; C2-C3-S4-H12 -48°; O1-C2-O5-C6 7°; C2-O5-C6-N7 78°; O5-C6-N7-O8 -4°", "relative_energy_kj_per_mol": 0.08}
{"conformer": "3", "shape": "O1-C2-C3-S4 -91°; C2-C3-S4-H12 -56°; O1-C2-O5-C6 6°; C2-O5-C6-N7 82°; O5-C6-N7-O8 178°", "relative_energy_kj_per_mol": 1.12}
{"conformer": "4", "shape": "O1-C2-C3-S4 -127°; C2-C3-S4-H12 151°; O1-C2-O5-C6 -4°; C2-O5-C6-N7 -79°; O5-C6-N7-O8 3°", "relative_energy_kj_per_mol": 7.62}